Bonds broken and formed, computed (isolated molecules, 298.15 K, bond dissociation enthalpies in kcal/mol, ±0.6 kcal/mol)

C#CCOc1cccc(C=O)c1 + CCl -> C#CCOc1cccc(C)c1 + O=CCl; broken C-C in C#CCOc1cccc(C=O)c1 99.5, C-Cl in CCl 83.6; formed C-C in C#CCOc1cccc(C)c1 103.1, C-Cl in O=CCl 82.9; ΔH 183.1 - 186.0 = -2.9 kcal/mol